**Enthalpies of homolysis, computed (gas phase, 298.15 K, some bonds left out, machine-learned potential, ±0.03 eV)**

CC(=O)NC(NCN)C(=O)O

| bond | radicals formed | enthalpy of homolysis (eV) |
| --- | --- | --- |
| C-O | CC(=O)NC([C]=O)NCN + [OH] (hydroxyl radical) | 4.937 |
| N-H | CC(=O)[N]C(NCN)C(=O)O + [H] (hydrogen atom) | 4.821 |
| N-H | CC(=O)NC(NC[NH])C(=O)O + [H] (hydrogen atom) | 4.409 |
| N-H | CC(=O)NC([N]CN)C(=O)O + [H] (hydrogen atom) | 4.321 |
| C-N | C[C]=O (acetyl radical) + [NH]C(NCN)C(=O)O | 4.285 |
| C-H | [CH2]C(=O)NC(NCN)C(=O)O + [H] (hydrogen atom) | 4.265 |
| C-H | CC(=O)NC(N[CH]N)C(=O)O + [H] (hydrogen atom) | 4.102 |
| C-C | [CH3] (methyl radical) + NCNC(N[C]=O)C(=O)O | 3.907 |
| C-C | CC(=O)N[CH]NCN + O=[C]O | 3.854 |
| C-N | CC(=O)NC([NH])C(=O)O + [CH2]N | 3.639 |
| C-N | [CH2]NC(NC(C)=O)C(=O)O + [NH2] (amino radical) | 3.620 |
| C-N | CC([NH])=O + NCN[CH]C(=O)O | 3.489 |
| C-H | CC(=O)N[C](NCN)C(=O)O + [H] (hydrogen atom) | 3.464 |
| C-N | CC(=O)N[CH]C(=O)O + [NH]CN | 3.132 |

CC(=O)NNC(C(=O)O)[N+](=O)[O-]

| bond | radicals formed | enthalpy of homolysis (eV) |
| --- | --- | --- |
| O-H | CC(=O)NNC(C([O])=O)[N+](=O)[O-] + [H] (hydrogen atom) | 4.867 |
| C-O | CC(=O)NNC([C]=O)[N+](=O)[O-] + [OH] (hydroxyl radical) | 4.715 |
| C-H | [CH2]C(=O)NNC(C(=O)O)[N+](=O)[O-] + [H] (hydrogen atom) | 4.287 |
| C-C | [CH3] (methyl radical) + O=[C]NNC(C(=O)O)[N+](=O)[O-] | 3.934 |
| N-H | CC(=O)N[N]C(C(=O)O)[N+](=O)[O-] + [H] (hydrogen atom) | 3.843 |
| C-H | CC(=O)NN[C](C(=O)O)[N+](=O)[O-] + [H] (hydrogen atom) | 3.667 |
| N-H | CC(=O)[N]NC(C(=O)O)[N+](=O)[O-] + [H] (hydrogen atom) | 3.621 |
| C-N | C[C]=O (acetyl radical) + [NH]NC(C(=O)O)[N+](=O)[O-] | 3.456 |
| N-N | CC([NH])=O + [NH]C(C(=O)O)[N+](=O)[O-] | 3.275 |
| C-C | CC(=O)NN[CH][N+](=O)[O-] + O=[C]O | 3.151 |
| C-N | CC(=O)N[NH] + O=C(O)[CH][N+](=O)[O-] | 2.819 |
| C-N | CC(=O)NN[CH]C(=O)O + O=[N+][O-] | 1.801 |

CC(=O)NNC(C(=O)O)c1ccc(C#N)cc1

| bond | radicals formed | enthalpy of homolysis (eV) |
| --- | --- | --- |
| C-C | CC(=O)NNC(C(=O)O)c1cc[c]cc1 + [C]#N | 5.787 |
| C-H | CC(=O)NNC(C(=O)O)c1c[c]c(C#N)cc1 + [H] (hydrogen atom) | 4.969 |
| C-H | CC(=O)NNC(C(=O)O)c1[c]cc(C#N)cc1 + [H] (hydrogen atom) | 4.962 |
| O-H | CC(=O)NNC(C([O])=O)c1ccc(C#N)cc1 + [H] (hydrogen atom) | 4.799 |
| C-O | CC(=O)NNC([C]=O)c1ccc(C#N)cc1 + [OH] (hydroxyl radical) | 4.750 |
| C-H | [CH2]C(=O)NNC(C(=O)O)c1ccc(C#N)cc1 + [H] (hydrogen atom) | 4.304 |
| C-C | [CH3] (methyl radical) + N#Cc1ccc(C(NN[C]=O)C(=O)O)cc1 | 3.898 |
| N-H | CC(=O)N[N]C(C(=O)O)c1ccc(C#N)cc1 + [H] (hydrogen atom) | 3.870 |
| C-C | CC(=O)NN[CH]C(=O)O + N#Cc1cc[c]cc1 | 3.848 |
| N-H | CC(=O)[N]NC(C(=O)O)c1ccc(C#N)cc1 + [H] (hydrogen atom) | 3.584 |
| C-N | C[C]=O (acetyl radical) + N#Cc1ccc(C(N[NH])C(=O)O)cc1 | 3.467 |
| C-H | CC(=O)NN[C](C(=O)O)c1ccc(C#N)cc1 + [H] (hydrogen atom) | 3.409 |
| N-N | CC([NH])=O + N#Cc1ccc(C([NH])C(=O)O)cc1 | 3.343 |
| C-C | CC(=O)NN[CH]c1ccc(C#N)cc1 + O=[C]O | 3.247 |
| C-N | CC(=O)N[NH] + N#Cc1ccc([CH]C(=O)O)cc1 | 2.267 |

CC(=O)NNC(C(=O)O)c1ccc(N)cc1

| bond | radicals formed | enthalpy of homolysis (eV) |
| --- | --- | --- |
| C-H | CC(=O)NNC(C(=O)O)c1c[c]c(N)cc1 + [H] (hydrogen atom) | 4.920 |
| C-H | CC(=O)NNC(C(=O)O)c1[c]cc(N)cc1 + [H] (hydrogen atom) | 4.910 |
| O-H | CC(=O)NNC(C([O])=O)c1ccc(N)cc1 + [H] (hydrogen atom) | 4.758 |
| C-O | CC(=O)NNC([C]=O)c1ccc(N)cc1 + [OH] (hydroxyl radical) | 4.742 |
| C-N | CC(=O)NNC(C(=O)O)c1cc[c]cc1 + [NH2] (amino radical) | 4.536 |
| C-H | [CH2]C(=O)NNC(C(=O)O)c1ccc(N)cc1 + [H] (hydrogen atom) | 4.279 |
| N-H | CC(=O)NNC(C(=O)O)c1ccc([NH])cc1 + [H] (hydrogen atom) | 3.962 |
| C-C | CC(=O)NN[CH]C(=O)O + Nc1cc[c]cc1 | 3.906 |
| C-C | [CH3] (methyl radical) + Nc1ccc(C(NN[C]=O)C(=O)O)cc1 | 3.867 |
| N-H | CC(=O)N[N]C(C(=O)O)c1ccc(N)cc1 + [H] (hydrogen atom) | 3.654 |
| N-H | CC(=O)[N]NC(C(=O)O)c1ccc(N)cc1 + [H] (hydrogen atom) | 3.631 |
| C-N | C[C]=O (acetyl radical) + [NH]NC(C(=O)O)c1ccc(N)cc1 | 3.460 |
| C-H | CC(=O)NN[C](C(=O)O)c1ccc(N)cc1 + [H] (hydrogen atom) | 3.424 |
| C-C | CC(=O)NN[CH]c1ccc(N)cc1 + O=[C]O | 3.388 |
| N-N | CC([NH])=O + [NH]C(C(=O)O)c1ccc(N)cc1 | 3.317 |
| C-N | CC(=O)N[NH] + Nc1ccc([CH]C(=O)O)cc1 | 2.255 |